**Conformers (calculated, gas phase, atoms numbered as in the SMILES, hydrogens last, ±0.4 kJ/mol)**

CC(=O)c1c(C(F)(F)F)ncc2cc(C(N)=O)cnc12:

| conformer | shape | relative energy (kJ/mol) |
| --- | --- | --- |
| 1 | C1-C2-C4-C5 99°; C4-C5-C6-F7 111°; C13-C14-C15-N16 164°; C14-C15-N16-H26 -173° | 0.00 |
| 2 | C1-C2-C4-C5 -102°; C4-C5-C6-F7 13°; C13-C14-C15-N16 -25°; C14-C15-N16-H26 -23° | 1.28 |

COC[C@@H](O)c1ccc(C)cc1:

| conformer | shape | relative energy (kJ/mol) |
| --- | --- | --- |
| 1 | C1-O2-C3-C4 -174°; O2-C3-C4-O5 57°; C3-C4-O5-H19 -45°; C3-C4-C6-C7 -92°; hydrogen bond O5-H···O2 2.21 Å | 0.00 |
| 2 | C1-O2-C3-C4 77°; O2-C3-C4-O5 52°; C3-C4-O5-H19 -35°; C3-C4-C6-C7 -89°; hydrogen bond O5-H···O2 2.19 Å | 4.26 |
| 3 | C1-O2-C3-C4 79°; O2-C3-C4-O5 51°; C3-C4-O5-H19 -35°; C3-C4-C6-C7 89°; hydrogen bond O5-H···O2 2.18 Å | 4.29 |
| 4 | C1-O2-C3-C4 -97°; O2-C3-C4-O5 -52°; C3-C4-O5-H19 38°; C3-C4-C6-C7 66°; hydrogen bond O5-H···O2 2.17 Å | 9.40 |
| 5 | C1-O2-C3-C4 176°; O2-C3-C4-O5 171°; C3-C4-O5-H19 172°; C3-C4-C6-C7 99° | 9.50 |

C#CCSCC(C)C:

| conformer | shape | relative energy (kJ/mol) |
| --- | --- | --- |
| 1 | C2-C3-S4-C5 53°; C3-S4-C5-C6 64°; S4-C5-C6-C7 61° | 0.00 |
| 2 | C2-C3-S4-C5 -61°; C3-S4-C5-C6 177°; S4-C5-C6-C7 65° | 3.48 |
| 3 | C2-C3-S4-C5 63°; C3-S4-C5-C6 179°; S4-C5-C6-C7 65° | 3.63 |
| 4 | C2-C3-S4-C5 84°; C3-S4-C5-C6 -66°; S4-C5-C6-C7 178° | 4.26 |
| 5 | C2-C3-S4-C5 -54°; C3-S4-C5-C6 -91°; S4-C5-C6-C7 60° | 4.32 |

CC(=O)c1ccccc1CCCc1ccco1:

| conformer | shape | relative energy (kJ/mol) |
| --- | --- | --- |
| 1 | C1-C2-C4-C5 15°; C8-C9-C10-C11 -111°; C9-C10-C11-C12 51°; C10-C11-C12-C13 -80°; C11-C12-C13-C14 129° | 0.00 |
| 2 | C1-C2-C4-C5 -18°; C8-C9-C10-C11 108°; C9-C10-C11-C12 -59°; C10-C11-C12-C13 -60°; C11-C12-C13-C14 124° | 0.50 |
| 3 | C1-C2-C4-C5 -19°; C8-C9-C10-C11 -92°; C9-C10-C11-C12 -172°; C10-C11-C12-C13 -178°; C11-C12-C13-C14 -109° | 1.17 |
| 4 | C1-C2-C4-C5 -17°; C8-C9-C10-C11 -95°; C9-C10-C11-C12 53°; C10-C11-C12-C13 63°; C11-C12-C13-C14 23° | 1.72 |
| 5 | C1-C2-C4-C5 22°; C8-C9-C10-C11 90°; C9-C10-C11-C12 176°; C10-C11-C12-C13 59°; C11-C12-C13-C14 88° | 2.30 |

CN[C@@]1(OC(=O)C2CCCCC2)CCCC[C@@]1(O)OCP(C)C:

| conformer | shape | relative energy (kJ/mol) |
| --- | --- | --- |
| 1 | C1-N2-C3-O4 47°; N2-C3-O4-C5 48°; C3-O4-C5-O6 8°; O4-C5-C7-C8 64°; C16-C17-O18-H47 -174°; N2 on C3 axial; O4 on C3 equatorial; O18 on C17 axial; O19 on C17 equatorial; C5 on C7 equatorial | 0.00 |
| 2 | C1-N2-C3-O4 -62°; N2-C3-O4-C5 175°; C3-O4-C5-O6 10°; O4-C5-C7-C8 162°; C16-C17-O18-H47 -151°; N2 on C3 axial; O4 on C3 equatorial; O18 on C17 axial; O19 on C17 equatorial; C5 on C7 axial; hydrogen bond O18-H···O6 1.70 Å | 1.44 |
| 3 | C1-N2-C3-O4 -61°; N2-C3-O4-C5 -31°; C3-O4-C5-O6 3°; O4-C5-C7-C8 68°; C16-C17-O18-H47 -165°; hydrogen bond N2-H···O6 2.24 Å | 36.18 |
| 4 | C1-N2-C3-O4 56°; N2-C3-O4-C5 174°; C3-O4-C5-O6 10°; O4-C5-C7-C8 67°; C16-C17-O18-H47 -158°; hydrogen bond O18-H···O6 1.69 Å | 36.32 |

CC(=O)O[C@@H](CC(F)(F)F)P(C)C:

| conformer | shape | relative energy (kJ/mol) |
| --- | --- | --- |
| 1 | C1-C2-O4-C5 -177°; C2-O4-C5-C6 129°; O4-C5-C6-C7 -74°; C5-C6-C7-F8 -60°; O4-C5-P11-C12 -51° | 0.00 |
| 2 | C1-C2-O4-C5 -177°; C2-O4-C5-C6 126°; O4-C5-C6-C7 -76°; C5-C6-C7-F8 -61°; O4-C5-P11-C12 64° | 4.25 |
| 3 | C1-C2-O4-C5 180°; C2-O4-C5-C6 80°; O4-C5-C6-C7 68°; C5-C6-C7-F8 -173°; O4-C5-P11-C12 62° | 7.98 |
| 4 | C1-C2-O4-C5 178°; C2-O4-C5-C6 85°; O4-C5-C6-C7 -179°; C5-C6-C7-F8 166°; O4-C5-P11-C12 -54° | 9.30 |
| 5 | C1-C2-O4-C5 179°; C2-O4-C5-C6 137°; O4-C5-C6-C7 -79°; C5-C6-C7-F8 58°; O4-C5-P11-C12 -83° | 9.32 |